Heats of reaction (calculated, isolated molecules, 298.15 K, ±0.7 kcal/mol)

| reaction | heat of reaction (kcal/mol) |
| --- | --- |
| CSc1cccnc1S(C)(=O)=O + chlorine, ClCl = CS(=O)(=O)c1ncccc1SCCl + hydrogen chloride, Cl | -28.1 |
| CSc1cccnc1S(C)(=O)=O + nitric acid, O[N+](=O)[O-] = CSc1cc([N+](=O)[O-])cnc1S(C)(=O)=O + water, O | -25.9 |
| CSc1cccnc1S(C)(=O)=O + hydrogen peroxide, OO = CS(=O)c1cccnc1S(C)(=O)=O + water, O | -52.4 |
| CSc1cccnc1S(C)(=O)=O + chlorine, ClCl = CSc1c(Cl)ccnc1S(C)(=O)=O + hydrogen chloride, Cl | -27.6 |
| CSc1cccnc1S(C)(=O)=O + chlorine, ClCl = CSc1cccnc1S(=O)(=O)CCl + hydrogen chloride, Cl | -22.3 |
| CSc1cccnc1S(C)(=O)=O + chlorine, ClCl = CSc1cc(Cl)cnc1S(C)(=O)=O + hydrogen chloride, Cl | -27.7 |
| CSc1cccnc1S(C)(=O)=O + nitric acid, O[N+](=O)[O-] = CSc1ccc([N+](=O)[O-])nc1S(C)(=O)=O + water, O | -27.0 |
| CSc1ncccc1C + chlorine, ClCl = CSc1nc(Cl)ccc1C + hydrogen chloride, Cl | -30.9 |
| CSc1ncccc1C + nitric acid, O[N+](=O)[O-] = CSc1nc([N+](=O)[O-])ccc1C + water, O | -29.9 |
| CSc1ncccc1C + hydrogen peroxide, OO = Cc1cccnc1S(C)=O + water, O | -44.8 |
| CSc1ncccc1C + nitric acid, O[N+](=O)[O-] = CSc1nccc([N+](=O)[O-])c1C + water, O | -25.6 |
| CSc1ncccc1C + chlorine, ClCl = CSc1nccc(Cl)c1C + hydrogen chloride, Cl | -29.0 |
| CSc1ncccc1C + chlorine, ClCl = Cc1cccnc1SCCl + hydrogen chloride, Cl | -26.0 |
| CSc1ncccc1C + chlorine, ClCl = CSc1ncccc1CCl + hydrogen chloride, Cl | -25.8 |